Calculated positions (Å), displacements from the relaxed shape (Å), forces (kcal/mol/Å, ±0.2) and work on the way back, half of force times distance (kcal/mol), distorted molecules. Atoms in the order of the SMILES, hydrogens last

## O=C(O)c1cccc(/C=C\CO)c1

23
positions, displacements, forces, work
O 2.689 -1.609 -1.048 0.000 0.000 0.000 49.6 -21.6 -52.5 0.0
C 2.256 -1.877 0.044 0.000 0.000 0.000 102.8 -57.6 -80.3 0.0
O 2.722 -2.916 0.769 0.000 0.000 0.000 -16.5 13.0 7.9 0.0
C 1.320 -1.015 0.357 0.143 0.114 -0.376 -106.5 -126.9 331.3 77.1
C 0.700 -1.509 1.986 0.000 0.000 0.000 5.7 31.4 -52.1 0.0
C -0.299 -0.754 2.590 0.000 0.000 0.000 35.3 -34.5 -10.5 0.0
C -0.818 0.360 1.945 0.000 0.000 0.000 -0.2 24.1 -30.8 0.0
C -0.365 0.738 0.674 0.000 0.000 0.000 -24.3 0.6 38.3 0.0
C -0.949 1.920 0.025 0.000 0.000 0.000 1.8 -1.5 -0.8 0.0
C -1.197 2.080 -1.282 0.000 0.000 0.000 0.3 -0.1 -0.8 0.0
C -1.020 1.072 -2.376 0.000 0.000 0.000 -0.3 -0.4 0.3 0.0
O -2.102 1.130 -3.296 0.000 0.000 0.000 0.2 0.0 0.1 0.0
C 0.652 -0.012 0.085 0.000 0.000 0.000 -35.2 139.3 -125.9 0.0
H 3.407 -3.327 0.227 0.000 0.000 0.000 -1.3 3.4 -2.7 0.0
H 1.115 -2.374 2.478 0.000 0.000 0.000 2.4 -1.4 -1.9 0.0
H -0.670 -1.034 3.565 0.000 0.000 0.000 -0.1 -0.9 1.7 0.0
H -1.590 0.947 2.424 0.000 0.000 0.000 -0.3 0.9 -0.7 0.0
H -1.217 2.733 0.691 0.000 0.000 0.000 0.0 -1.1 0.1 0.0
H -1.622 3.021 -1.612 0.000 0.000 0.000 -0.2 0.5 0.0 0.0
H -0.908 0.065 -1.970 0.000 0.000 0.000 -0.1 0.2 -0.3 0.0
H -0.130 1.292 -2.964 0.000 0.000 0.000 0.5 0.1 -0.4 0.0
H -2.905 0.911 -2.819 0.000 0.000 0.000 -0.1 0.0 0.1 0.0
H 1.074 0.273 -0.867 0.000 0.000 0.000 -13.6 32.5 -20.1 0.0

Sum of the work: 77.1 kcal/mol. Energy above the relaxed shape: 95.6 kcal/mol

## COC/C=C/CC1CCC1

26
positions, displacements, forces, work
C -3.360 0.284 -0.077 -0.058 0.003 -0.029 -19.4 -1.3 28.1 -0.2
O -3.225 1.185 1.001 0.057 0.103 -0.112 -95.1 -48.0 60.3 8.6
C -2.145 1.995 1.248 0.058 -0.005 0.135 -118.4 91.8 -155.2 14.1
C -0.987 1.329 1.325 -0.113 0.001 0.057 248.4 -84.0 -39.7 15.2
C 0.135 1.389 0.327 0.020 -0.032 -0.052 -124.5 -42.7 189.2 5.5
C 1.404 0.837 0.470 -0.031 0.109 -0.023 16.3 -182.9 74.5 11.1
C 1.647 -0.460 -0.541 0.021 -0.173 0.079 38.2 150.0 -50.6 14.6
C 0.685 -1.503 -0.789 -0.016 0.021 -0.140 138.9 -97.7 199.6 16.1
C 1.932 -2.419 -1.236 0.018 -0.054 -0.132 5.4 19.3 196.4 13.4
C 3.092 -1.333 -0.483 0.260 -0.082 0.072 -279.4 -40.2 -13.3 35.2
H -4.325 -0.402 -0.002 -0.149 -0.043 -0.023 53.2 34.1 9.2 4.8
H -2.423 -0.207 -0.121 -0.019 0.132 0.009 13.5 -32.9 -12.2 2.4
H -3.468 0.885 -0.929 -0.089 -0.015 0.018 -5.4 15.9 -40.5 0.2
H -2.470 2.747 1.903 -0.074 0.081 -0.050 -0.8 10.2 41.0 0.6
H -2.299 2.659 0.192 -0.086 0.064 0.001 41.5 -17.0 47.0 2.3
H -0.727 0.598 2.170 0.015 -0.130 0.007 -16.6 29.0 -23.8 2.1
H 0.083 1.948 -0.439 0.131 -0.067 0.078 -32.0 98.5 -127.5 10.4
H 2.253 1.375 0.465 0.005 -0.085 0.008 58.6 58.8 -21.2 2.4
H 1.548 0.331 1.503 0.048 0.111 0.045 -15.0 15.6 -22.9 0.0
H 1.501 0.215 -1.458 -0.102 0.002 0.134 31.4 -23.9 3.4 1.4
H 0.297 -1.796 0.337 -0.092 -0.006 -0.026 18.2 -1.9 -55.3 0.1
H -0.106 -1.526 -1.299 0.070 -0.030 -0.007 -134.7 16.0 -106.6 4.6
H 2.040 -2.284 -2.170 0.070 0.139 0.019 23.6 5.3 -157.3 0.3
H 2.074 -3.396 -0.787 0.050 -0.032 -0.098 -10.2 -4.8 -15.0 -0.6
H 3.766 -1.012 -1.049 0.041 -0.019 0.072 135.2 58.7 -95.9 1.2
H 3.106 -1.424 0.506 -0.005 0.020 0.024 29.2 -25.8 88.3 -0.7

Sum of the work: 165.1 kcal/mol. Energy above the relaxed shape: 171.2 kcal/mol